**Conformers (calculated, gas phase, atoms numbered as in the SMILES, hydrogens last, ±0.1 kcal/mol)**

C=C[C@@H]1CC[C@H]2CO[C@@H]2C1

conformer,shape,relative energy (kcal/mol)
1,C1-C2-C3-C4 -117°; C2 on C3 equatorial; C7 on C6 equatorial; O8 on C9 equatorial,0.00
2,C1-C2-C3-C4 124°; C2 on C3 equatorial; C7 on C6 equatorial; O8 on C9 equatorial,0.31
3,C1-C2-C3-C4 -115°,5.53
4,C1-C2-C3-C4 127°,5.72

C=C[C@@H]1CC[C@@H]2CSC[C@@H](N(CNC(C)=O)c3ccccc3)[C@@H]21

conformer,shape,relative energy (kcal/mol)
1,C1-C2-C3-C4 -118°; C9-C10-N11-C12 69°; C10-N11-C12-N13 107°; N11-C12-N13-C14 -174°; C12-N13-C14-C15 176°; C5 on C6 axial; N11 on C10 equatorial; C3 on C23 equatorial,0.00
2,C1-C2-C3-C4 -113°; C9-C10-N11-C12 90°; C10-N11-C12-N13 -95°; N11-C12-N13-C14 95°; C12-N13-C14-C15 -175°,2.50
3,C1-C2-C3-C4 -121°; C9-C10-N11-C12 69°; C10-N11-C12-N13 109°; N11-C12-N13-C14 168°; C12-N13-C14-C15 -4°,3.87
4,C1-C2-C3-C4 -18°; C9-C10-N11-C12 -86°; C10-N11-C12-N13 -102°; N11-C12-N13-C14 -141°; C12-N13-C14-C15 174°; C5 on C6 axial; N11 on C10 equatorial; C3 on C23 equatorial,4.03
5,C1-C2-C3-C4 -121°; C9-C10-N11-C12 -78°; C10-N11-C12-N13 -71°; N11-C12-N13-C14 104°; C12-N13-C14-C15 13°; C5 on C6 axial; N11 on C10 equatorial; C3 on C23 equatorial,6.24

C=C[C@@H]1CC[C@@H]2CSC[C@@H](N(CNC(C)=O)c3ccccc3)[C@H]21

conformer,shape,relative energy (kcal/mol)
1,C1-C2-C3-C4 -128°; C9-C10-N11-C12 63°; C10-N11-C12-N13 155°; N11-C12-N13-C14 127°; C12-N13-C14-C15 -176°; C5 on C6 equatorial; N11 on C10 axial; C3 on C23 equatorial,0.00
2,C1-C2-C3-C4 -3°; C9-C10-N11-C12 58°; C10-N11-C12-N13 -95°; N11-C12-N13-C14 121°; C12-N13-C14-C15 179°,1.94
3,C1-C2-C3-C4 104°; C9-C10-N11-C12 55°; C10-N11-C12-N13 140°; N11-C12-N13-C14 -115°; C12-N13-C14-C15 175°,3.05
4,C1-C2-C3-C4 114°; C9-C10-N11-C12 53°; C10-N11-C12-N13 -104°; N11-C12-N13-C14 -128°; C12-N13-C14-C15 177°,3.61
5,C1-C2-C3-C4 122°; C9-C10-N11-C12 72°; C10-N11-C12-N13 124°; N11-C12-N13-C14 -154°; C12-N13-C14-C15 173°,4.05

C=C[C@@H]1CC[C@H]2CSC[C@@H](N(CNC(C)=O)c3ccccc3)[C@H]21

conformer,shape,relative energy (kcal/mol)
1,C1-C2-C3-C4 -109°; C9-C10-N11-C12 35°; C10-N11-C12-N13 -93°; N11-C12-N13-C14 120°; C12-N13-C14-C15 -173°,0.00
2,C1-C2-C3-C4 -105°; C9-C10-N11-C12 -147°; C10-N11-C12-N13 64°; N11-C12-N13-C14 -104°; C12-N13-C14-C15 179°; C5 on C6 equatorial; N11 on C10 equatorial; C3 on C23 axial,1.40
3,C1-C2-C3-C4 -105°; C9-C10-N11-C12 -151°; C10-N11-C12-N13 61°; N11-C12-N13-C14 -101°; C12-N13-C14-C15 176°; C5 on C6 equatorial; N11 on C10 equatorial; C3 on C23 axial,1.41
4,C1-C2-C3-C4 119°; C9-C10-N11-C12 36°; C10-N11-C12-N13 -116°; N11-C12-N13-C14 -128°; C12-N13-C14-C15 176°,1.98
5,C1-C2-C3-C4 -5°; C9-C10-N11-C12 -40°; C10-N11-C12-N13 -176°; N11-C12-N13-C14 112°; C12-N13-C14-C15 -173°; C5 on C6 equatorial; N11 on C10 equatorial; C3 on C23 axial,4.86